Calculated molecules in contact (gas phase, best geometry found, against the relaxed molecules far apart, ±0.4 kJ/mol)

pair: binding energy (kJ/mol); closest contact
C1=NNCC1 with hydrogen fluoride (F): 48.5; N···H 1.71 Å
NCCCCBr with aniline (Nc1ccccc1): 27.1; N···H 2.14 Å
C=CC(F)(F)F with pyridine (c1ccncc1): 13.9; H···N 2.39 Å
cyanide ([C-]#N) with methylamine (CN): 40.9; N···H 2.04 Å
methanol (CO) with acrolein (C=CC=O): 24.9; H···O 1.95 Å
C=CCC[SiH3] with N-methylacetamide (CNC(C)=O): 19.2; H···H 2.22 Å
[C-]#[N+]CCC#N with chloromethane (CCl): 19.3; C···H 2.62 Å
C[C@@H](Cl)Br with dimethyl sulfide (CSC): 21.0; H···S 2.68 Å